Heats of reaction (calculated, isolated molecules, 298.15 K, ±4 kJ/mol)

| reaction | ΔH (kJ/mol) |
| --- | --- |
| COCC(O)(C#N)c1cccc(C(F)(F)F)c1 -> COCC(=O)c1cccc(C(F)(F)F)c1 + hydrogen cyanide, C#N | 48 |